**Computed bond lengths and angles (gas phase, atoms numbered as in the SMILES, hydrogens last)**

Cc1ccc(C#C[N+](=O)[O-])cc1:

bond: length (Å)
C1-C2: 1.501
C2:C3: 1.396
C3:C4: 1.386
C4:C5: 1.398
C5-C6: 1.425
C6#C7: 1.205
C7-N8: 1.393
N8=O9: 1.225
N8-O10: 1.225
C5:C11: 1.398
C11:C12: 1.386
C12:C2: 1.396

angle: value (degrees)
C1-C2-C3: 120.7
C1-C2-C12: 120.7
C3-C2-C12: 118.5
C2-C3-C4: 121.1
C3-C4-C5: 119.9
C4-C5-C6: 120.2
C4-C5-C11: 119.5
C6-C5-C11: 120.3
C5-C6-C7: 179.9
C6-C7-N8: 179.8
C7-N8-O9: 117.0
C7-N8-O10: 117.0
O9-N8-O10: 126.0
C5-C11-C12: 119.9

Cc1ccc(C#N)c(C)c1:

bond: length (Å)
C1-C2: 1.501
C2:C3: 1.394
C3:C4: 1.386
C4:C5: 1.395
C5-C6: 1.434
C6#N7: 1.159
C5:C8: 1.403
C8-C9: 1.500
C8:C10: 1.391
C10:C2: 1.395

angle: value (degrees)
C1-C2-C3: 120.8
C1-C2-C10: 120.5
C3-C2-C10: 118.7
C2-C3-C4: 120.5
C3-C4-C5: 119.9
C4-C5-C6: 119.6
C4-C5-C8: 120.9
C6-C5-C8: 119.5
C5-C6-N7: 179.1
C5-C8-C9: 120.7
C5-C8-C10: 117.8
C9-C8-C10: 121.5
C8-C10-C2: 122.2

Cc1ccc(C#N)cc1Cl:

bond: length (Å)
C1-C2: 1.497
C2:C3: 1.395
C3:C4: 1.387
C4:C5: 1.394
C5-C6: 1.434
C6#N7: 1.158
C5:C8: 1.394
C8:C9: 1.386
C9-Cl10: 1.730
C9:C2: 1.398

angle: value (degrees)
C1-C2-C3: 121.2
C1-C2-C9: 121.5
C3-C2-C9: 117.2
C2-C3-C4: 121.9
C3-C4-C5: 119.4
C4-C5-C6: 120.1
C4-C5-C8: 120.2
C6-C5-C8: 119.7
C5-C6-N7: 179.8
C5-C8-C9: 119.0
C8-C9-Cl10: 118.3
C8-C9-C2: 122.3
Cl10-C9-C2: 119.5